Proton affinities (calculated, isolated molecules, 298.15 K, ±0.5 kcal/mol)

**C=CC=CC=CC=O**

ion formed: atom | proton affinity (kcal/mol)
C=CC=CC=CC=[OH+]: O | 209.3

**C=CC=CC=CCOC**

C=CC=CC=CC[OH+]C: O | 199.9

**C=CC=CC=CO**

C=CC=CC=C[OH2+]: O | 177.7

**C=CC=CC=COC**

C=CC=CC=C[OH+]C: O | 188.5